Conformers (computed, gas phase, atoms numbered as in the SMILES, hydrogens last, ±0.1 kcal/mol)

C/C(=C\CC#N)CC(=O)O:

conformer	shape	relative energy (kcal/mol)
1	C2-C3-C4-C5 126°; C1-C2-C7-C8 68°; C2-C7-C8-O9 5°; C7-C8-O10-H19 -179°	0.00
2	C2-C3-C4-C5 122°; C1-C2-C7-C8 69°; C2-C7-C8-O9 5°; C7-C8-O10-H19 -179°	0.00
3	C2-C3-C4-C5 -130°; C1-C2-C7-C8 67°; C2-C7-C8-O9 1°; C7-C8-O10-H19 -179°	0.47
4	C2-C3-C4-C5 -119°; C1-C2-C7-C8 -71°; C2-C7-C8-O9 80°; C7-C8-O10-H19 178°	0.61

C/C(=C/CC#N)CO:

conformer	shape	relative energy (kcal/mol)
1	C2-C3-C4-C5 -110°; C1-C2-C7-O8 -63°; C2-C7-O8-H17 -63°	0.00
2	C2-C3-C4-C5 108°; C1-C2-C7-O8 -61°; C2-C7-O8-H17 170°	0.51
3	C2-C3-C4-C5 -127°; C1-C2-C7-O8 169°; C2-C7-O8-H17 -179°	0.92
4	C2-C3-C4-C5 -171°; C1-C2-C7-O8 174°; C2-C7-O8-H17 -178°	1.07

C/C(=C\CC#N)CO:

conformer	shape	relative energy (kcal/mol)
1	C2-C3-C4-C5 -117°; C1-C2-C7-O8 61°; C2-C7-O8-H17 63°	0.00
2	C2-C3-C4-C5 -119°; C1-C2-C7-O8 -62°; C2-C7-O8-H17 -63°	0.22
3	C2-C3-C4-C5 -120°; C1-C2-C7-O8 -57°; C2-C7-O8-H17 173°	0.85
4	C2-C3-C4-C5 -127°; C1-C2-C7-O8 56°; C2-C7-O8-H17 -175°	1.15
5	C2-C3-C4-C5 -116°; C1-C2-C7-O8 -58°; C2-C7-O8-H17 79°	1.49

C/C(=C/CC#N)[S@](C)=O:

conformer	shape	relative energy (kcal/mol)
1	C2-C3-C4-C5 90°; C1-C2-S7-C8 86°	0.00
2	C2-C3-C4-C5 -91°; C1-C2-S7-C8 -89°	0.63
3	C2-C3-C4-C5 -103°; C1-C2-S7-C8 -90°	0.67
4	C2-C3-C4-C5 -137°; C1-C2-S7-C8 82°	1.15

C/C(=C\CC#N)[S@](C)=O:

conformer	shape	relative energy (kcal/mol)
1	C2-C3-C4-C5 55°; C1-C2-S7-C8 -68°	0.00
2	C2-C3-C4-C5 -98°; C1-C2-S7-C8 -67°	0.77
3	C2-C3-C4-C5 -83°; C1-C2-S7-C8 70°	1.29
4	C2-C3-C4-C5 129°; C1-C2-S7-C8 71°	1.62

C/C(=C\CC(=O)O)N(C)C:

conformer	shape	relative energy (kcal/mol)
1	C2-C3-C4-C5 84°; C3-C4-C5-O6 -105°; C4-C5-O7-H17 -177°; C1-C2-N8-C9 46°	0.00
2	C2-C3-C4-C5 -153°; C3-C4-C5-O6 -8°; C4-C5-O7-H17 179°; C1-C2-N8-C9 -178°	0.42
3	C2-C3-C4-C5 79°; C3-C4-C5-O6 -179°; C4-C5-O7-H17 -1°; C1-C2-N8-C9 40°	1.93
4	C2-C3-C4-C5 -86°; C3-C4-C5-O6 -171°; C4-C5-O7-H17 -2°; C1-C2-N8-C9 -179°	1.95